## Computed conformers (isolated molecules, atoms numbered as in the SMILES, hydrogens last, ±0.1 kcal/mol)

### C=C/C=C\C(=O)Cc1ccccc1

{"conformer": "1", "shape": "C1-C2-C3-C4 180°; C3-C4-C5-O6 -6°; C4-C5-C7-C8 66°; C5-C7-C8-C9 63°", "energy_above_the_lowest_kcal_per_mol": 0.00}
{"conformer": "2", "shape": "C1-C2-C3-C4 -179°; C3-C4-C5-O6 -9°; C4-C5-C7-C8 64°; C5-C7-C8-C9 -121°", "energy_above_the_lowest_kcal_per_mol": 0.04}
{"conformer": "3", "shape": "C1-C2-C3-C4 -179°; C3-C4-C5-O6 0°; C4-C5-C7-C8 175°; C5-C7-C8-C9 77°", "energy_above_the_lowest_kcal_per_mol": 1.08}
{"conformer": "4", "shape": "C1-C2-C3-C4 176°; C3-C4-C5-O6 173°; C4-C5-C7-C8 83°; C5-C7-C8-C9 -154°", "energy_above_the_lowest_kcal_per_mol": 2.72}

### C=C/C=C/C(=O)Cl

{"conformer": "1", "shape": "C1-C2-C3-C4 -180°; C3-C4-C5-O6 180°", "energy_above_the_lowest_kcal_per_mol": 0.00}
{"conformer": "2", "shape": "C1-C2-C3-C4 -180°; C3-C4-C5-O6 1°", "energy_above_the_lowest_kcal_per_mol": 0.24}
{"conformer": "3", "shape": "C1-C2-C3-C4 -30°; C3-C4-C5-O6 -179°", "energy_above_the_lowest_kcal_per_mol": 3.11}
{"conformer": "4", "shape": "C1-C2-C3-C4 28°; C3-C4-C5-O6 0°", "energy_above_the_lowest_kcal_per_mol": 3.31}

12
C=C/C=C/C(=O)Cl conformer 1, 0.00 kcal/mol
C -1.864 0.700 -1.432
C -0.933 -0.163 -1.003
C -0.017 0.158 0.072
C 0.921 -0.696 0.512
C 1.872 -0.429 1.592
O 2.701 -1.192 1.977
Cl 1.736 1.183 2.357
H -1.962 1.679 -0.983
H -2.540 0.446 -2.235
H -0.844 -1.140 -1.461
H -0.105 1.134 0.530
H 1.036 -1.680 0.075

12
C=C/C=C/C(=O)Cl conformer 2, 0.24 kcal/mol
C 0.500 -2.173 1.103
C 0.179 -0.873 1.069
C 0.033 -0.143 -0.171
C -0.279 1.163 -0.233
C -0.402 1.821 -1.539
O -0.271 1.328 -2.614
Cl -0.791 3.557 -1.384
H 0.607 -2.702 2.037
H 0.661 -2.729 0.189
H 0.021 -0.327 1.991
H 0.187 -0.682 -1.099
H -0.443 1.761 0.651

12
C=C/C=C/C(=O)Cl conformer 3, 3.11 kcal/mol
C -1.735 0.680 -1.152
C -0.890 1.217 -0.266
C 0.307 0.551 0.242
C 0.430 -0.778 0.371
C 1.629 -1.473 0.848
O 1.739 -2.654 0.944
Cl 3.002 -0.422 1.309
H -1.565 -0.300 -1.574
H -2.604 1.224 -1.490
H -1.064 2.225 0.090
H 1.135 1.179 0.544
H -0.384 -1.450 0.135

12
C=C/C=C/C(=O)Cl conformer 4, 3.31 kcal/mol
C -1.911 -0.832 -0.667
C -1.363 0.388 -0.658
C -0.108 0.723 0.007
C 0.901 -0.137 0.217
C 2.106 0.322 0.920
O 2.324 1.407 1.354
Cl 3.323 -0.977 1.083
H -2.842 -1.019 -1.181
H -1.455 -1.662 -0.144
H -1.881 1.204 -1.146
H 0.028 1.745 0.340
H 0.878 -1.160 -0.126

### C=C/C=C\C(=O)Cl

{"conformer": "1", "shape": "C1-C2-C3-C4 180°; C3-C4-C5-O6 -1°", "energy_above_the_lowest_kcal_per_mol": 0.00}
{"conformer": "2", "shape": "C1-C2-C3-C4 -180°; C3-C4-C5-O6 179°", "energy_above_the_lowest_kcal_per_mol": 3.23}
{"conformer": "3", "shape": "C1-C2-C3-C4 37°; C3-C4-C5-O6 -25°", "energy_above_the_lowest_kcal_per_mol": 5.48}
{"conformer": "4", "shape": "C1-C2-C3-C4 41°; C3-C4-C5-O6 -129°", "energy_above_the_lowest_kcal_per_mol": 7.17}

12
C=C/C=C\C(=O)Cl conformer 1, 0.00 kcal/mol
C 0.065 -2.255 -0.705
C 0.306 -1.049 -0.171
C -0.626 0.044 -0.359
C -0.535 1.303 0.115
C 0.577 1.790 0.940
O 1.536 1.201 1.325
Cl 0.363 3.517 1.369
H 0.754 -3.076 -0.571
H -0.828 -2.442 -1.286
H 1.198 -0.869 0.409
H -1.502 -0.185 -0.957
H -1.308 2.022 -0.107

12
C=C/C=C\C(=O)Cl conformer 2, 3.23 kcal/mol
C -1.762 -0.639 1.425
C -0.608 -0.560 0.747
C -0.385 0.526 -0.188
C 0.659 0.839 -0.983
C 1.961 0.199 -1.205
O 2.772 0.618 -1.971
Cl 2.345 -1.277 -0.280
H -2.544 0.097 1.289
H -1.946 -1.438 2.127
H 0.158 -1.302 0.898
H -1.221 1.216 -0.258
H 0.572 1.722 -1.601

12
C=C/C=C\C(=O)Cl conformer 3, 5.48 kcal/mol
C -1.668 -0.682 0.647
C -0.853 0.276 1.104
C 0.567 0.457 0.818
C 1.296 0.269 -0.300
C 0.787 -0.166 -1.606
O -0.188 -0.791 -1.870
Cl 1.869 0.393 -2.924
H -2.694 -0.714 0.983
H -1.336 -1.441 -0.040
H -1.246 0.977 1.831
H 1.126 0.881 1.646
H 2.340 0.541 -0.288

12
C=C/C=C\C(=O)Cl conformer 4, 7.17 kcal/mol
C -1.446 0.764 0.619
C -0.266 0.553 1.207
C 0.654 -0.519 0.828
C 0.957 -0.921 -0.412
C 0.481 -0.331 -1.683
O -0.008 -0.945 -2.576
Cl 0.811 1.409 -1.873
H -1.795 0.134 -0.188
H -2.095 1.563 0.944
H 0.026 1.163 2.053
H 1.114 -1.066 1.643
H 1.567 -1.802 -0.562